# Calculated heats of reaction (isolated molecules, 298.15 K, machine-learned potential, ±3 kJ/mol)

| reaction | reaction enthalpy (kJ/mol) | ΔG (kJ/mol) |
| --- | --- | --- |
| C#CCPc1ccc(N)cc1 + [H][H] (hydrogen) -> C=CCPc1ccc(N)cc1 | -169 | -133 |
| CCOc1cc(CCO)nnn1 + C (methane) -> CCOc1cc(CC)nnn1 + CO (methanol) | 32 | 20 |
| O=[N+]([O-])C=CCC(F)(F)F + O (water) -> O=[N+]([O-])C(O)CCC(F)(F)F | -68 | -20 |
| C=C(O)c1n[nH]cc1O + O (water) -> OCC(O)c1n[nH]cc1O | -27 | 23 |
| CN(C)C(O)C(=O)OCCc1ccccc1 + ClCl (chlorine) -> CN(C)C(O)C(=O)OCCc1ccc(Cl)cc1 + Cl (hydrogen chloride) | -123 | -120 |